**Conformers of C(=C/C1CCCC1)/C1CCCCC1 (calculated, gas phase, atoms numbered as in the SMILES, hydrogens last, ±0.1 kcal/mol)**

{"conformer": "1", "shape": "C1-C2-C3-C4 -120°; C2-C1-C8-C9 -120°; C1 on C8 equatorial", "relative_energy_kcal_per_mol": 0.00}
{"conformer": "2", "shape": "C1-C2-C3-C4 -119°; C2-C1-C8-C9 123°; C1 on C8 equatorial", "relative_energy_kcal_per_mol": 1.15}
{"conformer": "3", "shape": "C1-C2-C3-C4 85°; C2-C1-C8-C9 125°; C1 on C8 equatorial", "relative_energy_kcal_per_mol": 1.20}
{"conformer": "4", "shape": "C1-C2-C3-C4 -117°; C2-C1-C8-C9 -118°; C1 on C8 axial", "relative_energy_kcal_per_mol": 1.99}
{"conformer": "5", "shape": "C1-C2-C3-C4 -12°; C2-C1-C8-C9 -131°; C1 on C8 equatorial", "relative_energy_kcal_per_mol": 3.08}